Distorted molecules, calculated positions (Å), displacements from the relaxed shape (Å), forces (eV/Å, ±0.009) and work on the way back, half of force times distance (eV). Atoms in the order of the SMILES, hydrogens last

CC[C@@H](COC(F)(F)F)C(=O)O

21
positions, displacements, forces, work
C 0.001 -2.625 -1.150 -0.033 -0.001 0.016 2.131 -0.352 -1.539 0.047
C -0.720 -1.486 -0.518 0.019 -0.001 0.001 -1.075 0.601 -0.386 0.011
C 0.134 -0.214 -0.371 0.041 -0.007 0.004 -1.825 0.424 -1.031 0.041
C -0.758 0.858 0.241 -0.014 -0.026 -0.013 1.072 1.135 0.111 0.023
O 0.054 2.110 0.283 -0.007 0.035 0.014 0.482 -2.194 -0.568 0.044
C -0.470 3.135 0.900 0.029 0.004 0.032 -1.294 0.526 -0.916 0.032
F 0.326 4.171 0.765 -0.017 0.027 -0.039 0.576 0.213 0.573 0.013
F -1.634 3.496 0.332 0.013 -0.003 0.049 -0.648 0.159 -0.260 0.011
F -0.773 2.899 2.157 0.014 -0.003 0.003 0.347 0.086 1.076 -0.004
C 1.284 -0.477 0.513 -0.006 0.003 0.006 0.584 0.035 -0.094 0.002
O 1.206 -0.715 1.678 -0.018 -0.007 -0.008 -0.221 -0.214 1.084 0.002
O 2.437 -0.456 -0.146 -0.010 0.018 0.031 1.356 -0.221 -0.015 0.009
H 0.911 -2.920 -0.587 0.028 0.005 -0.033 -0.655 0.023 0.004 0.009
H 0.446 -2.355 -2.171 0.031 -0.022 -0.026 -0.872 -0.170 1.230 0.028
H -0.617 -3.503 -1.300 -0.013 -0.007 -0.003 -0.109 -0.054 0.119 -0.001
H -1.631 -1.257 -1.116 -0.011 -0.009 0.001 0.652 0.123 0.159 0.004
H -1.127 -1.758 0.444 -0.038 0.026 -0.026 0.137 -0.195 0.519 0.012
H 0.446 0.091 -1.377 0.002 -0.032 -0.025 0.164 0.033 0.354 0.005
H -1.025 0.576 1.244 -0.015 -0.037 -0.031 0.042 -0.034 0.529 0.008
H -1.664 1.087 -0.299 -0.021 0.025 0.034 -0.041 -0.175 -0.475 0.010
H 3.161 -0.685 0.483 0.016 -0.016 0.019 -0.801 0.250 -0.475 0.013

Sum of the work: 0.319 eV. Energy above the relaxed shape: 0.324 eV

COC(=O)CC(=C=O)c1ccc([N+](=O)[O-])cc1

26
positions, displacements, forces, work
C -2.105 -2.069 -2.728 -0.053 -0.042 0.074 0.319 1.406 -3.859 0.181
O -0.614 -1.748 -2.594 0.087 -0.132 -0.045 -4.124 1.460 -4.253 0.180
C -0.204 -2.115 -1.509 -0.039 0.016 -0.069 0.907 -5.047 10.498 0.420
O -0.824 -2.957 -0.639 -0.092 -0.057 0.069 2.618 4.140 -4.434 0.391
C 1.230 -1.579 -1.094 -0.018 0.046 0.132 -4.429 3.242 -10.208 0.559
C 1.382 -0.107 -0.897 0.072 0.024 0.121 0.668 0.139 -5.790 0.325
C 1.647 0.630 -2.143 -0.174 0.027 -0.150 -1.434 -3.160 5.945 0.364
O 2.270 1.287 -2.807 -0.007 0.045 0.039 1.534 2.056 -2.854 0.015
C 0.851 0.562 0.159 0.051 0.042 -0.033 -2.764 0.844 6.568 0.161
C 0.060 -0.197 1.295 -0.125 0.044 0.102 3.544 -2.236 -5.332 0.543
C -0.226 0.317 2.486 0.074 -0.046 0.141 2.997 6.884 -3.937 0.325
C -0.052 1.802 2.573 0.116 0.069 0.081 -2.578 -7.516 2.009 0.327
N -0.695 2.274 3.807 -0.017 -0.099 0.102 4.239 8.983 -5.373 0.755
O -1.287 1.726 4.599 -0.076 0.067 0.056 -3.076 -4.890 3.939 -0.063
O -0.527 3.553 3.849 0.015 -0.030 0.042 -0.231 -1.324 0.337 -0.025
C 0.396 2.397 1.458 -0.040 -0.121 -0.061 -2.439 11.826 10.119 0.975
C 1.024 1.946 0.513 0.108 0.039 0.137 4.778 -5.411 -12.193 0.683
H -2.675 -1.629 -1.938 0.020 0.084 0.045 0.145 0.087 0.562 -0.018
H -2.478 -1.618 -3.786 -0.141 -0.083 -0.061 1.316 -0.801 2.572 0.138
H -2.193 -3.127 -2.813 -0.088 -0.020 0.092 -0.063 -0.633 0.373 -0.026
H 1.763 -1.942 -2.023 -0.075 -0.039 0.076 0.199 0.682 1.013 -0.018
H 1.589 -1.982 -0.361 -0.067 0.163 0.001 3.383 -5.052 8.072 0.521
H 0.019 -1.304 1.038 -0.046 0.005 -0.039 -0.607 1.447 0.771 -0.003
H -0.793 -0.163 3.078 -0.013 0.050 -0.042 -3.483 -3.398 4.792 0.163
H 0.580 3.670 1.782 0.058 0.088 0.114 -0.852 -3.573 -1.398 0.262
H 1.477 2.508 -0.390 0.087 -0.009 -0.007 -0.567 -0.154 2.061 0.031

Sum of the work: 7.166 eV. Energy above the relaxed shape: 7.528 eV